# Effects of one substituent (computed, isolated molecules, 298.15 K, ±3 kJ/mol)

## Addition of hydrogen cyanide to the carbonyl group with C#N

substituent,molecule,product,reaction enthalpy (kJ/mol)
trimethylsilyl,C[Si](C)(C)C(=O)CC(=O)O,C[Si](C)(C)C(O)(C#N)CC(=O)O,-77.6
difluoromethyl,O=C(O)CC(=O)C(F)F,N#CC(O)(CC(=O)O)C(F)F,-68.9
dimethylphosphino,CP(C)C(=O)CC(=O)O,CP(C)C(O)(C#N)CC(=O)O,-58.9
isopropyl,CC(C)C(=O)CC(=O)O,CC(C)C(O)(C#N)CC(=O)O,-57.3
fluoromethyl,O=C(O)CC(=O)CF,N#CC(O)(CF)CC(=O)O,-56.4
hydroxymethyl,O=C(O)CC(=O)CO,N#CC(O)(CO)CC(=O)O,-56.3
carboxy,O=C(O)CC(=O)C(=O)O,N#CC(O)(CC(=O)O)C(=O)O,-55.3
4-pyridyl,O=C(O)CC(=O)c1ccncc1,N#CC(O)(CC(=O)O)c1ccncc1,-50.2
4-(trifluoromethyl)phenyl,O=C(O)CC(=O)c1ccc(C(F)(F)F)cc1,N#CC(O)(CC(=O)O)c1ccc(C(F)(F)F)cc1,-47.6
4-methoxyphenyl,COc1ccc(C(=O)CC(=O)O)cc1,COc1ccc(C(O)(C#N)CC(=O)O)cc1,-36.9
2-thienyl,O=C(O)CC(=O)c1cccs1,N#CC(O)(CC(=O)O)c1cccs1,-33.2
cyclopropyl,O=C(O)CC(=O)C1CC1,N#CC(O)(CC(=O)O)C1CC1,-32.3

## Bond dissociation enthalpy

substituent,molecule,product,bond dissociation enthalpy (kJ/mol)
isopropyl,C#CCCC(=O)C(C)C,C#CC[CH2] + CC(C)[C]=O,353.1
H,C#CCCC=O,C#CC[CH2] + [CH]=O,353.6
phenyl,C#CCCC(=O)c1ccccc1,C#CC[CH2] + O=[C]c1ccccc1,357.1
hydroxymethyl,C#CCCC(=O)CO,C#CC[CH2] + O=[C]CO,365.8
chloro,C#CCCC(=O)Cl,C#CC[CH2] + O=[C]Cl,366.3
carboxy,C#CCCC(=O)C(=O)O,C#CC[CH2] + O=[C]C(=O)O,370.1
hydroxy,C#CCCC(=O)O,C#CC[CH2] + O=[C]O,391.9
fluoro,C#CCCC(=O)F,C#CC[CH2] + O=[C]F,406.6

## Proton affinity

substituent,molecule,product,proton affinity (kJ/mol)
nitro,O=C(OCCO)c1cccc([N+](=O)[O-])c1,O=C([OH+]CCO)c1cccc([N+](=O)[O-])c1,757.3
trifluoromethyl,O=C(OCCO)c1cccc(C(F)(F)F)c1,O=C([OH+]CCO)c1cccc(C(F)(F)F)c1,766.1
methylsulfonyl,CS(=O)(=O)c1cccc(C(=O)OCCO)c1,CS(=O)(=O)c1cccc(C(=O)[OH+]CCO)c1,773.7
ethynyl,C#Cc1cccc(C(=O)OCCO)c1,C#Cc1cccc(C(=O)[OH+]CCO)c1,781.9
mercapto,O=C(OCCO)c1cccc(S)c1,O=C([OH+]CCO)c1cccc(S)c1,784.0
hydroxy,O=C(OCCO)c1cccc(O)c1,O=C([OH+]CCO)c1cccc(O)c1,787.8
methoxycarbonyl,COC(=O)c1cccc(C(=O)OCCO)c1,COC(=O)c1cccc(C(=O)[OH+]CCO)c1,788.8
methylthio,CSc1cccc(C(=O)OCCO)c1,CSc1cccc(C(=O)[OH+]CCO)c1,791.6
methoxy,COc1cccc(C(=O)OCCO)c1,COc1cccc(C(=O)[OH+]CCO)c1,793.0
hydroxymethyl,O=C(OCCO)c1cccc(CO)c1,O=C([OH+]CCO)c1cccc(CO)c1,801.6
phenyl,O=C(OCCO)c1cccc(-c2ccccc2)c1,O=C([OH+]CCO)c1cccc(-c2ccccc2)c1,801.8
dimethylamino,CN(C)c1cccc(C(=O)OCCO)c1,CN(C)c1cccc(C(=O)[OH+]CCO)c1,810.1